**Conformers, computed (isolated molecules, atoms numbered as in the SMILES, hydrogens last, machine-learned potential, ±0.004 eV)**

**Cc1ccc([C@@H](C#N)Cc2ccc(N)cc2)cc1**

{"conformer": "1", "shape": "C4-C5-C6-C7 154°; C5-C6-C9-C10 -59°; C6-C9-C10-C11 -86°; C12-C13-N14-H29 155°", "delta_e_ev": 0.000}
{"conformer": "2", "shape": "C4-C5-C6-C7 152°; C5-C6-C9-C10 -60°; C6-C9-C10-C11 91°; C12-C13-N14-H29 -156°", "delta_e_ev": 0.001}
{"conformer": "3", "shape": "C4-C5-C6-C7 143°; C5-C6-C9-C10 62°; C6-C9-C10-C11 85°; C12-C13-N14-H29 26°", "delta_e_ev": 0.001}
{"conformer": "4", "shape": "C4-C5-C6-C7 151°; C5-C6-C9-C10 -60°; C6-C9-C10-C11 91°; C12-C13-N14-H29 157°", "delta_e_ev": 0.001}
{"conformer": "5", "shape": "C4-C5-C6-C7 -33°; C5-C6-C9-C10 -60°; C6-C9-C10-C11 91°; C12-C13-N14-H29 -27°", "delta_e_ev": 0.002}

**Cc1ccc(CC(C#N)C#N)cc1**

{"conformer": "1", "shape": "C4-C5-C6-C7 89°; C5-C6-C7-C8 -65°", "delta_e_ev": 0.000}
{"conformer": "2", "shape": "C4-C5-C6-C7 89°; C5-C6-C7-C8 -62°", "delta_e_ev": 0.002}
{"conformer": "3", "shape": "C4-C5-C6-C7 88°; C5-C6-C7-C8 -63°", "delta_e_ev": 0.002}

**Cc1ccc(C[C@@H](C#N)C(C)(C)C)cc1**

{"conformer": "1", "shape": "C4-C5-C6-C7 87°; C5-C6-C7-C8 64°; C6-C7-C10-C11 178°", "delta_e_ev": 0.000}
{"conformer": "2", "shape": "C4-C5-C6-C7 68°; C5-C6-C7-C8 -68°; C6-C7-C10-C11 -73°", "delta_e_ev": 0.055}
{"conformer": "3", "shape": "C4-C5-C6-C7 124°; C5-C6-C7-C8 161°; C6-C7-C10-C11 -59°", "delta_e_ev": 0.077}

**Cc1ccc(C[C@@H](C#N)C(N)=O)cc1**

{"conformer": "1", "shape": "C4-C5-C6-C7 89°; C5-C6-C7-C8 -63°; C6-C7-C10-N11 -123°; C7-C10-N11-H23 177°", "delta_e_ev": 0.000}
{"conformer": "2", "shape": "C4-C5-C6-C7 -94°; C5-C6-C7-C8 65°; C6-C7-C10-N11 -123°; C7-C10-N11-H23 -2°", "delta_e_ev": 0.039}
{"conformer": "3", "shape": "C4-C5-C6-C7 -92°; C5-C6-C7-C8 65°; C6-C7-C10-N11 -125°; C7-C10-N11-H23 180°", "delta_e_ev": 0.039}
{"conformer": "4", "shape": "C4-C5-C6-C7 92°; C5-C6-C7-C8 168°; C6-C7-C10-N11 146°; C7-C10-N11-H23 7°", "delta_e_ev": 0.125}
{"conformer": "5", "shape": "C4-C5-C6-C7 92°; C5-C6-C7-C8 164°; C6-C7-C10-N11 157°; C7-C10-N11-H23 11°", "delta_e_ev": 0.127}

**Cc1ccc(C[C@@H](C#N)C2CCC2)cc1**

{"conformer": "1", "shape": "C4-C5-C6-C7 -75°; C5-C6-C7-C8 173°; C6-C7-C10-C11 -66°", "delta_e_ev": 0.000}
{"conformer": "2", "shape": "C4-C5-C6-C7 80°; C5-C6-C7-C8 -66°; C6-C7-C10-C11 170°", "delta_e_ev": 0.016}
{"conformer": "3", "shape": "C4-C5-C6-C7 76°; C5-C6-C7-C8 -71°; C6-C7-C10-C11 174°", "delta_e_ev": 0.021}
{"conformer": "4", "shape": "C4-C5-C6-C7 75°; C5-C6-C7-C8 -73°; C6-C7-C10-C11 -80°", "delta_e_ev": 0.022}
{"conformer": "5", "shape": "C4-C5-C6-C7 89°; C5-C6-C7-C8 66°; C6-C7-C10-C11 172°", "delta_e_ev": 0.024}

**Cc1ccc(C[C@@H](C#N)CC#N)cc1**

{"conformer": "1", "shape": "C4-C5-C6-C7 80°; C5-C6-C7-C8 -68°; C6-C7-C10-C11 60°", "delta_e_ev": 0.000}
{"conformer": "2", "shape": "C4-C5-C6-C7 103°; C5-C6-C7-C8 178°; C6-C7-C10-C11 -55°", "delta_e_ev": 0.029}
{"conformer": "3", "shape": "C4-C5-C6-C7 90°; C5-C6-C7-C8 65°; C6-C7-C10-C11 63°", "delta_e_ev": 0.046}
{"conformer": "4", "shape": "C4-C5-C6-C7 108°; C5-C6-C7-C8 175°; C6-C7-C10-C11 173°", "delta_e_ev": 0.080}
{"conformer": "5", "shape": "C4-C5-C6-C7 79°; C5-C6-C7-C8 -69°; C6-C7-C10-C11 171°", "delta_e_ev": 0.087}